## Conformers of CC(=O)N[C@@H]1CCCC[C@@H]1C, computed (isolated molecules, atoms numbered as in the SMILES, hydrogens last, machine-learned potential, ±0.1 kcal/mol)

{"conformer": "1", "shape": "C1-C2-N4-C5 -178°; C2-N4-C5-C6 -134°; N4 on C5 axial; C11 on C10 equatorial", "delta_e_kcal_per_mol": 0.00}
{"conformer": "2", "shape": "C1-C2-N4-C5 -177°; C2-N4-C5-C6 -157°; N4 on C5 equatorial; C11 on C10 axial", "delta_e_kcal_per_mol": 0.63}
{"conformer": "3", "shape": "C1-C2-N4-C5 -9°; C2-N4-C5-C6 -89°; N4 on C5 axial; C11 on C10 equatorial", "delta_e_kcal_per_mol": 2.49}
{"conformer": "4", "shape": "C1-C2-N4-C5 12°; C2-N4-C5-C6 -151°; N4 on C5 equatorial; C11 on C10 axial", "delta_e_kcal_per_mol": 3.05}
{"conformer": "5", "shape": "C1-C2-N4-C5 177°; C2-N4-C5-C6 44°; N4 on C5 equatorial; C11 on C10 axial", "delta_e_kcal_per_mol": 3.97}